# Bond lengths and angles (computed, gas phase, atoms numbered as in the SMILES, hydrogens last)

## CP(C)/C=C\c1[nH]ccc1/C(C#Cc1cc[nH]c1)=N\c1cnoc1

| bond | length (Å) |
| --- | --- |
| C1-P2 | 1.835 |
| P2-C3 | 1.833 |
| P2-C4 | 1.814 |
| C4=C5 | 1.346 |
| C5-C6 | 1.448 |
| C6:N7 | 1.368 |
| N7:C8 | 1.365 |
| C8:C9 | 1.375 |
| C9:C10 | 1.419 |
| C10-C11 | 1.474 |
| C11-C12 | 1.429 |
| C12#C13 | 1.212 |
| C13-C14 | 1.414 |
| C14:C15 | 1.429 |
| C15:C16 | 1.368 |
| C16:N17 | 1.372 |
| N17:C18 | 1.361 |
| C11=N19 | 1.293 |
| N19-C20 | 1.394 |
| C20:C21 | 1.432 |
| C21:N22 | 1.305 |
| N22:O23 | 1.396 |
| O23:C24 | 1.342 |
| C10:C6 | 1.391 |
| C18:C14 | 1.381 |
| C24:C20 | 1.359 |
| C1-H25 | 1.089 |
| C1-H26 | 1.090 |
| C1-H27 | 1.091 |
| C3-H28 | 1.089 |
| C3-H29 | 1.091 |
| C3-H30 | 1.089 |
| C4-H31 | 1.087 |
| C5-H32 | 1.084 |
| N7-H33 | 1.010 |
| C8-H34 | 1.075 |
| C9-H35 | 1.076 |
| C15-H36 | 1.075 |
| C16-H37 | 1.075 |
| N17-H38 | 1.002 |
| C18-H39 | 1.075 |
| C21-H40 | 1.077 |
| C24-H41 | 1.075 |

| angle | value (degrees) |
| --- | --- |
| C1-P2-C3 | 99.9 |
| C1-P2-C4 | 99.0 |
| C3-P2-C4 | 99.4 |
| P2-C4-C5 | 126.4 |
| C4-C5-C6 | 129.3 |
| C5-C6-N7 | 125.7 |
| C5-C6-C10 | 127.5 |
| N7-C6-C10 | 106.8 |
| C6-N7-C8 | 110.3 |
| N7-C8-C9 | 108.2 |
| C8-C9-C10 | 106.9 |
| C9-C10-C11 | 126.4 |
| C9-C10-C6 | 107.7 |
| C11-C10-C6 | 125.7 |

## CP(C)/C=C/c1cccc(OCc2ccc3c(c2)SCCC3)c1

| bond | length (Å) |
| --- | --- |
| C1-P2 | 1.842 |
| P2-C3 | 1.841 |
| P2-C4 | 1.811 |
| C4=C5 | 1.342 |
| C5-C6 | 1.469 |
| C6:C7 | 1.392 |
| C7:C8 | 1.394 |
| C8:C9 | 1.385 |
| C9:C10 | 1.398 |
| C10-O11 | 1.365 |
| O11-C12 | 1.420 |
| C12-C13 | 1.508 |
| C13:C14 | 1.394 |
| C14:C15 | 1.385 |
| C15:C16 | 1.398 |
| C16:C17 | 1.398 |
| C17:C18 | 1.399 |
| C17-S19 | 1.763 |
| S19-C20 | 1.807 |
| C20-C21 | 1.518 |
| C21-C22 | 1.521 |
| C10:C23 | 1.386 |
| C23:C6 | 1.400 |
| C18:C13 | 1.386 |
| C22-C16 | 1.508 |
| C1-H24 | 1.090 |
| C1-H25 | 1.089 |
| C1-H26 | 1.092 |
| C3-H27 | 1.089 |
| C3-H28 | 1.090 |
| C3-H29 | 1.092 |
| C4-H30 | 1.090 |
| C5-H31 | 1.086 |
| C7-H32 | 1.082 |
| C8-H33 | 1.081 |
| C9-H34 | 1.080 |
| C12-H35 | 1.094 |
| C12-H36 | 1.089 |
| C14-H37 | 1.081 |
| C15-H38 | 1.083 |
| C18-H39 | 1.085 |
| C20-H40 | 1.089 |
| C20-H41 | 1.091 |
| C21-H42 | 1.091 |
| C21-H43 | 1.091 |
| C22-H44 | 1.091 |
| C22-H45 | 1.095 |
| C23-H46 | 1.077 |

| angle | value (degrees) |
| --- | --- |
| C1-P2-C3 | 97.8 |
| C1-P2-C4 | 98.2 |
| C3-P2-C4 | 98.8 |
| P2-C4-C5 | 122.6 |
| C4-C5-C6 | 125.3 |
| C5-C6-C7 | 120.0 |
| C5-C6-C23 | 120.7 |
| C7-C6-C23 | 119.3 |
| C6-C7-C8 | 120.0 |
| C7-C8-C9 | 120.7 |
| C8-C9-C10 | 119.5 |
| C9-C10-O11 | 115.8 |
| C9-C10-C23 | 120.2 |
| O11-C10-C23 | 124.1 |

## CP(C)/C=C\c1cccc(OCc2ccc3c(c2)SCCC3)c1

| bond | length (Å) |
| --- | --- |
| C1-P2 | 1.835 |
| P2-C3 | 1.839 |
| P2-C4 | 1.818 |
| C4=C5 | 1.345 |
| C5-C6 | 1.469 |
| C6:C7 | 1.395 |
| C7:C8 | 1.391 |
| C8:C9 | 1.384 |
| C9:C10 | 1.397 |
| C10-O11 | 1.364 |
| O11-C12 | 1.418 |
| C12-C13 | 1.507 |
| C13:C14 | 1.395 |
| C14:C15 | 1.385 |
| C15:C16 | 1.398 |
| C16:C17 | 1.398 |
| C17:C18 | 1.400 |
| C17-S19 | 1.762 |
| S19-C20 | 1.806 |
| C20-C21 | 1.518 |
| C21-C22 | 1.521 |
| C10:C23 | 1.389 |
| C23:C6 | 1.404 |
| C18:C13 | 1.385 |
| C22-C16 | 1.509 |
| C1-H24 | 1.089 |
| C1-H25 | 1.090 |
| C1-H26 | 1.091 |
| C3-H27 | 1.090 |
| C3-H28 | 1.090 |
| C3-H29 | 1.089 |
| C4-H30 | 1.087 |
| C5-H31 | 1.086 |
| C7-H32 | 1.082 |
| C8-H33 | 1.081 |
| C9-H34 | 1.081 |
| C12-H35 | 1.093 |
| C12-H36 | 1.089 |
| C14-H37 | 1.081 |
| C15-H38 | 1.083 |
| C18-H39 | 1.083 |
| C20-H40 | 1.090 |
| C20-H41 | 1.089 |
| C21-H42 | 1.091 |
| C21-H43 | 1.092 |
| C22-H44 | 1.094 |
| C22-H45 | 1.091 |
| C23-H46 | 1.081 |

| angle | value (degrees) |
| --- | --- |
| C1-P2-C3 | 99.3 |
| C1-P2-C4 | 98.3 |
| C3-P2-C4 | 100.3 |
| P2-C4-C5 | 129.6 |
| C4-C5-C6 | 129.5 |
| C5-C6-C7 | 118.2 |
| C5-C6-C23 | 122.6 |
| C7-C6-C23 | 119.2 |
| C6-C7-C8 | 120.4 |
| C7-C8-C9 | 120.4 |
| C8-C9-C10 | 119.5 |
| C9-C10-O11 | 114.9 |
| C9-C10-C23 | 120.5 |
| O11-C10-C23 | 124.6 |